## Bond dissociation enthalpies of CC(=O)OCC(=O)OCC(=O)O, computed (isolated molecules, 298.15 K, ±0.5 kcal/mol)

bond: radicals formed | bond dissociation enthalpy (kcal/mol)
C-C: [CH3] (methyl radical) + O=[C]OCC(=O)OCC(=O)O | 96.5
C-O: C[C]=O (acetyl radical) + [O]CC(=O)OCC(=O)O | 102.0
C-O: CC([O])=O + [CH2]C(=O)OCC(=O)O | 83.1
C-C: [CH2]OC(C)=O + O=[C]OCC(=O)O | 92.8
C-O: CC(=O)OC[C]=O + [O]CC(=O)O | 101.3
C-O: CC(=O)OCC([O])=O + [CH2]C(=O)O | 85.0
C-C: [CH2]OC(=O)COC(C)=O + O=[C]O | 90.3
C-O: CC(=O)OCC(=O)OC[C]=O + [OH] (hydroxyl radical) | 109.4
C-H: [CH2]C(=O)OCC(=O)OCC(=O)O + [H] (hydrogen atom) | 98.8
C-H: CC(=O)O[CH]C(=O)OCC(=O)O + [H] (hydrogen atom) | 97.2
C-H: CC(=O)OCC(=O)O[CH]C(=O)O + [H] (hydrogen atom) | 94.1
O-H: CC(=O)OCC(=O)OCC([O])=O + [H] (hydrogen atom) | 111.7